# Bond strengths (computed, isolated molecules, 298.15 K, some bonds left out, from a machine-learned potential, ±0.4 kcal/mol)

## CS(=O)C=NN

{"bond": "C-S", "radicals_formed": "methyl radical, [CH3] + NN=C[S]=O", "bond_dissociation_enthalpy_kcal_per_mol": 49.7}
{"bond": "C-S", "radicals_formed": "C[S]=O + [CH]=NN", "bond_dissociation_enthalpy_kcal_per_mol": 55.8}
{"bond": "C-H", "radicals_formed": "[CH2]S(=O)C=NN + hydrogen atom, [H]", "bond_dissociation_enthalpy_kcal_per_mol": 101.6}
{"bond": "C-H", "radicals_formed": "CS(=O)[C]=NN + hydrogen atom, [H]", "bond_dissociation_enthalpy_kcal_per_mol": 101.0}
{"bond": "N-H", "radicals_formed": "CS(=O)C=N[NH] + hydrogen atom, [H]", "bond_dissociation_enthalpy_kcal_per_mol": 92.4}

## N#CCC=NN

{"bond": "C-C", "radicals_formed": "[C]#N + [CH2]C=NN", "bond_dissociation_enthalpy_kcal_per_mol": 102.8}
{"bond": "C-C", "radicals_formed": "[CH2]C#N + [CH]=NN", "bond_dissociation_enthalpy_kcal_per_mol": 85.3}
{"bond": "N-N", "radicals_formed": "[N]=CCC#N + amino radical, [NH2]", "bond_dissociation_enthalpy_kcal_per_mol": 64.3}
{"bond": "C-H", "radicals_formed": "N#C[CH]C=NN + hydrogen atom, [H]", "bond_dissociation_enthalpy_kcal_per_mol": 78.9}
{"bond": "C-H", "radicals_formed": "N#CC[C]=NN + hydrogen atom, [H]", "bond_dissociation_enthalpy_kcal_per_mol": 102.8}
{"bond": "N-H", "radicals_formed": "N#CCC=N[NH] + hydrogen atom, [H]", "bond_dissociation_enthalpy_kcal_per_mol": 91.2}